**Computed conformers (isolated molecules, atoms numbered as in the SMILES, hydrogens last, from a machine-learned potential, ±0.4 kJ/mol)**

OCCCO[SiH2]O

conformer	shape	energy above the lowest (kJ/mol)
1	H8-O1-C2-C3 -69°; O1-C2-C3-C4 -53°; C2-C3-C4-O5 -55°; C3-C4-O5-Si6 113°; C4-O5-Si6-O7 -79°; hydrogen bond O7-H···O1 1.96 Å	0.00
2	H8-O1-C2-C3 -173°; O1-C2-C3-C4 88°; C2-C3-C4-O5 -50°; C3-C4-O5-Si6 -75°; C4-O5-Si6-O7 60°; hydrogen bond O7-H···O1 1.92 Å	8.54
3	H8-O1-C2-C3 45°; O1-C2-C3-C4 -74°; C2-C3-C4-O5 58°; C3-C4-O5-Si6 176°; C4-O5-Si6-O7 63°; hydrogen bond O1-H···O5 2.01 Å	9.14
4	H8-O1-C2-C3 45°; O1-C2-C3-C4 -74°; C2-C3-C4-O5 59°; C3-C4-O5-Si6 -179°; C4-O5-Si6-O7 -62°; hydrogen bond O1-H···O5 2.03 Å	9.41
5	H8-O1-C2-C3 67°; O1-C2-C3-C4 61°; C2-C3-C4-O5 64°; C3-C4-O5-Si6 -159°; C4-O5-Si6-O7 -68°	14.62

OCCO[SiH2]C1CCC1

conformer	shape	energy above the lowest (kJ/mol)
1	H10-O1-C2-C3 -51°; O1-C2-C3-O4 59°; C2-C3-O4-Si5 180°; C3-O4-Si5-C6 180°; O4-Si5-C6-C7 51°	0.00
2	H10-O1-C2-C3 51°; O1-C2-C3-O4 -59°; C2-C3-O4-Si5 180°; C3-O4-Si5-C6 179°; O4-Si5-C6-C7 -168°	0.81
3	H10-O1-C2-C3 52°; O1-C2-C3-O4 -60°; C2-C3-O4-Si5 -172°; C3-O4-Si5-C6 -61°; O4-Si5-C6-C7 176°	0.99
4	H10-O1-C2-C3 -55°; O1-C2-C3-O4 60°; C2-C3-O4-Si5 -178°; C3-O4-Si5-C6 85°; O4-Si5-C6-C7 46°	1.23
5	H10-O1-C2-C3 -51°; O1-C2-C3-O4 60°; C2-C3-O4-Si5 -177°; C3-O4-Si5-C6 -60°; O4-Si5-C6-C7 -65°	1.62

OCCO[SiH2][C@H]1CO1

conformer	shape	energy above the lowest (kJ/mol)
1	H9-O1-C2-C3 -52°; O1-C2-C3-O4 -58°; C2-C3-O4-Si5 68°; C3-O4-Si5-C6 40°; O4-Si5-C6-C7 -132°; hydrogen bond O1-H···O8 1.91 Å	0.00
2	H9-O1-C2-C3 52°; O1-C2-C3-O4 62°; C2-C3-O4-Si5 -109°; C3-O4-Si5-C6 58°; O4-Si5-C6-C7 -133°; hydrogen bond O1-H···O8 2.11 Å	3.58
3	H9-O1-C2-C3 53°; O1-C2-C3-O4 -59°; C2-C3-O4-Si5 177°; C3-O4-Si5-C6 66°; O4-Si5-C6-C7 -138°	5.41
4	H9-O1-C2-C3 -45°; O1-C2-C3-O4 57°; C2-C3-O4-Si5 120°; C3-O4-Si5-C6 -84°; O4-Si5-C6-C7 -20°; hydrogen bond O1-H···O4 2.28 Å	6.93
5	H9-O1-C2-C3 -53°; O1-C2-C3-O4 60°; C2-C3-O4-Si5 177°; C3-O4-Si5-C6 176°; O4-Si5-C6-C7 105°	9.73

OCCO[SiH2]CCO

conformer	shape	energy above the lowest (kJ/mol)
1	H9-O1-C2-C3 -85°; O1-C2-C3-O4 66°; C2-C3-O4-Si5 -122°; C3-O4-Si5-C6 137°; O4-Si5-C6-C7 -49°; hydrogen bond O1-H···O8 1.98 Å; hydrogen bond O8-H···O4 2.00 Å	0.00
2	H9-O1-C2-C3 65°; O1-C2-C3-O4 -53°; C2-C3-O4-Si5 149°; C3-O4-Si5-C6 -53°; O4-Si5-C6-C7 -43°; hydrogen bond O8-H···O1 1.93 Å	3.49
3	H9-O1-C2-C3 175°; O1-C2-C3-O4 -65°; C2-C3-O4-Si5 130°; C3-O4-Si5-C6 -136°; O4-Si5-C6-C7 64°; hydrogen bond O8-H···O1 1.95 Å	6.38
4	H9-O1-C2-C3 -53°; O1-C2-C3-O4 -62°; C2-C3-O4-Si5 65°; C3-O4-Si5-C6 49°; O4-Si5-C6-C7 -86°; hydrogen bond O1-H···O8 1.85 Å	6.41
5	H9-O1-C2-C3 -52°; O1-C2-C3-O4 60°; C2-C3-O4-Si5 179°; C3-O4-Si5-C6 -179°; O4-Si5-C6-C7 -62°	11.02

OCCO[SiH2]c1cccs1

conformer	shape	energy above the lowest (kJ/mol)
1	H11-O1-C2-C3 53°; O1-C2-C3-O4 -59°; C2-C3-O4-Si5 -175°; C3-O4-Si5-C6 57°; O4-Si5-C6-C7 -115°	0.00
2	H11-O1-C2-C3 52°; O1-C2-C3-O4 -61°; C2-C3-O4-Si5 172°; C3-O4-Si5-C6 -56°; O4-Si5-C6-C7 108°	0.67
3	H11-O1-C2-C3 52°; O1-C2-C3-O4 -58°; C2-C3-O4-Si5 179°; C3-O4-Si5-C6 -54°; O4-Si5-C6-C7 -60°	1.74
4	H11-O1-C2-C3 54°; O1-C2-C3-O4 -58°; C2-C3-O4-Si5 167°; C3-O4-Si5-C6 -54°; O4-Si5-C6-C7 -50°	2.10
5	H11-O1-C2-C3 58°; O1-C2-C3-O4 62°; C2-C3-O4-Si5 -68°; C3-O4-Si5-C6 -35°; O4-Si5-C6-C7 114°	3.01

OCC[SiH2]OCCl

conformer	shape	energy above the lowest (kJ/mol)
1	H8-O1-C2-C3 -65°; O1-C2-C3-Si4 -48°; C2-C3-Si4-O5 91°; C3-Si4-O5-C6 -67°; Si4-O5-C6-Cl7 94°	0.00
2	H8-O1-C2-C3 55°; O1-C2-C3-Si4 -72°; C2-C3-Si4-O5 49°; C3-Si4-O5-C6 167°; Si4-O5-C6-Cl7 68°; hydrogen bond O1-H···O5 2.09 Å	5.33
3	H8-O1-C2-C3 -174°; O1-C2-C3-Si4 47°; C2-C3-Si4-O5 160°; C3-Si4-O5-C6 -91°; Si4-O5-C6-Cl7 76°	5.90
4	H8-O1-C2-C3 -64°; O1-C2-C3-Si4 -176°; C2-C3-Si4-O5 -52°; C3-Si4-O5-C6 -83°; Si4-O5-C6-Cl7 72°	6.72
5	H8-O1-C2-C3 177°; O1-C2-C3-Si4 176°; C2-C3-Si4-O5 51°; C3-Si4-O5-C6 82°; Si4-O5-C6-Cl7 -72°	7.11